Reaction thermochemistry (calculated, isolated molecules, 298.15 K, ±0.02 eV)

| reaction | type | heat of reaction (eV) | ΔG (eV) | log10 K |
| --- | --- | --- | --- | --- |
| CC(=O)CNC(=O)CF + O → CC(=O)CN + O=C(O)CF | hydrolysis of the C(=O)-N bond | 0.460 | 0.384 | -6.5 |
| CC(=O)CNC(=O)CF + ClCl → CC(=O)C(Cl)NC(=O)CF + Cl | chlorination of a saturated carbon | -1.214 | -1.179 | 19.9 |
| CC(=O)CNC(=O)CF + CO → COC(C)(O)CNC(=O)CF | addition of methanol to the carbonyl group | -0.463 | 0.179 | -3.0 |
| CC(=O)CNC(=O)CF + CN → CN=C(C)CNC(=O)CF + O | imine formation with methylamine | -0.077 | -0.020 | 0.3 |
| BrC=CBr + Cl → ClC=CBr + Br | exchange of bromine for chlorine | 0.053 | 0.034 | -0.6 |
| BrC=CBr + Br → BrCC(Br)Br | addition of hydrogen bromide to the C=C bond | -0.701 | -0.260 | 4.4 |
| BrC=CBr + O → OC(Br)CBr | addition of water to the C=C bond | -0.708 | -0.232 | 3.9 |
| BrC=CBr + C=CC=C → BrC1CC=CCC1Br | Diels-Alder reaction with 1,3-butadiene | -2.030 | -1.384 | 23.4 |